# Geometry (calculated, gas phase, Å, at the energy minimum)

31
C13H15F3
H 2.919 -1.252 2.084
H -3.271 1.000 -0.048
F 2.408 1.657 0.717
C -2.192 1.169 -0.027
H -2.281 -3.194 -1.700
H -2.030 0.681 2.084
H -3.373 -1.132 -0.892
H -2.392 3.240 -0.630
C 2.819 -1.150 -0.044
H 1.378 -0.644 1.476
H -2.315 2.394 1.754
C -1.875 2.338 -0.959
H 3.876 -1.302 -0.221
H 0.465 0.642 -0.264
C 2.453 -0.635 1.314
C 1.961 -1.495 -1.011
H -0.721 1.698 1.478
C -0.141 -0.208 -0.546
C -0.294 -2.447 -1.411
C -1.792 1.502 1.409
C -1.678 -2.358 -1.373
C -1.533 -0.105 -0.502
F 2.622 1.172 2.804
F 4.271 0.863 1.450
C -2.293 -1.196 -0.916
C 0.492 -1.374 -0.977
H -0.805 2.547 -0.964
H -2.179 2.118 -1.982
H 0.184 -3.351 -1.764
C 2.940 0.768 1.567
H 2.376 -1.944 -1.906

Structure: CC(C)c1cccc(/C=C\CC(F)(F)F)c1

34
C13H18O2S
H -2.025 4.032 0.502
C 0.507 -1.657 -1.153
H -2.865 -1.568 0.765
C -1.925 -1.592 0.229
C 0.062 -0.487 -0.551
C 2.788 -2.703 -1.279
C 1.618 -1.969 -3.379
H -2.099 -3.663 -0.301
H 0.945 -1.239 -3.827
H 1.187 -2.960 -3.529
H 0.686 0.397 -0.608
H 2.962 -2.493 -0.225
H 2.388 -3.714 -1.360
C -1.494 -2.771 -0.371
O -1.164 5.199 2.827
C -0.210 2.880 3.513
H 0.035 -3.725 -1.523
C -1.201 2.038 0.525
C -0.290 -2.803 -1.060
H 0.142 1.954 3.069
C -1.653 0.801 0.758
H 2.273 -0.695 -1.794
H 3.746 -2.681 -1.798
C -1.750 3.243 1.206
H -1.112 2.727 4.098
O 0.662 4.209 1.460
H -0.394 2.215 -0.175
C -1.157 -0.432 0.136
S -0.536 4.054 2.235
H 2.569 -1.934 -3.910
C 1.825 -1.688 -1.892
H -2.482 0.675 1.449
H -2.609 3.020 1.836
H 0.568 3.328 4.127

Structure: CC(C)c1cccc(/C=C/CS(C)(=O)=O)c1

34
C13H18O2S
C 0.157 1.711 -2.397
C 1.668 -2.582 0.052
H 0.383 0.145 -3.738
H -1.514 -3.506 0.859
H 1.999 -3.340 0.750
C 0.285 2.324 -1.040
C 0.429 0.434 -2.694
C -0.187 -1.985 1.664
H -2.102 -2.740 2.340
H 0.742 1.645 -0.321
C -0.296 -0.683 2.457
H -1.842 3.846 1.599
C 0.158 -0.817 -0.544
C 2.336 -2.417 -1.159
H -0.394 2.820 1.784
H -0.274 4.420 0.970
C -1.577 -2.564 1.401
C 0.568 -1.790 0.370
C 1.921 -1.447 -2.059
O -2.062 1.600 -0.095
H -2.172 -1.869 0.807
H 0.377 -2.705 2.263
H -0.718 -0.217 -0.335
H -0.138 2.383 -3.192
H 2.442 -1.315 -2.998
C -0.896 3.548 1.152
O -1.869 3.790 -1.250
H 0.853 3.255 -1.089
H 0.689 -0.250 2.640
C 0.837 -0.619 -1.747
H -0.774 -0.863 3.420
H -0.901 0.046 1.916
H 3.182 -3.047 -1.399
S -1.311 2.789 -0.388

Structure: CC(C)c1cccc(/C=C\CS(C)(=O)=O)c1

38
C18H20
C 2.140 0.492 4.078
H -4.530 -2.353 -0.320
H 0.145 2.759 -2.229
C 0.856 1.035 -0.189
C 3.235 -1.239 2.819
H 2.000 2.509 -1.148
C -2.432 0.655 -2.878
H -0.969 -0.857 -0.234
C -1.573 1.747 -2.999
H -1.946 -2.791 -2.995
H -1.749 2.484 -3.770
C 3.398 -0.358 1.755
H -3.099 -1.636 0.416
H -1.626 -2.948 -1.268
C -0.269 0.951 -1.129
C -2.411 -2.795 -2.010
C 2.306 1.368 3.011
C 2.604 -0.816 3.984
C -1.147 -0.128 -1.017
H 2.477 -1.498 4.812
H -3.266 0.545 -3.559
C 3.070 1.890 0.670
C -0.503 1.898 -2.133
H 1.941 2.385 3.085
H 3.886 -0.692 0.848
C 1.919 1.838 -0.300
H 1.651 0.830 4.981
H -4.384 -0.595 -0.194
H -3.929 -1.377 -2.509
H 0.807 0.353 0.653
C -3.153 -1.485 -1.747
C 2.937 0.955 1.838
C -3.834 -1.516 -0.380
C -2.230 -0.296 -1.883
H 3.600 -2.253 2.739
H 3.177 2.916 1.033
H -3.096 -3.641 -1.954
H 3.993 1.668 0.126

Structure: CC(C)c1cccc(/C=C/Cc2ccccc2)c1